**Bond strengths, computed (isolated molecules, 298.15 K, from a machine-learned potential, ±0.5 kcal/mol)**

**CC(=O)c1cc(N(C)C)on1**

bond  radicals formed                                 bond dissociation enthalpy (kcal/mol)
C-H   CC(=O)c1[c]c(N(C)C)on1 + [H] (hydrogen atom)    122.8
C-N   CC(=O)c1c[c]on1 + C[N]C                         106.8
C-C   C[C]=O (acetyl radical) + CN(C)c1c[c]no1        101.2
C-H   [CH2]C(=O)c1cc(N(C)C)on1 + [H] (hydrogen atom)  95.7
C-H   [CH2]N(C)c1cc(C(C)=O)no1 + [H] (hydrogen atom)  92.5
C-C   [CH3] (methyl radical) + CN(C)c1cc([C]=O)no1    88.6
C-N   C[N]c1cc(C(C)=O)no1 + [CH3] (methyl radical)    69.8

**CC(=O)c1cc(N)on1**

bond  radicals formed                             bond dissociation enthalpy (kcal/mol)
C-H   CC(=O)c1[c]c(N)on1 + [H] (hydrogen atom)    123.3
C-N   CC(=O)c1c[c]on1 + [NH2] (amino radical)     113.5
C-C   C[C]=O (acetyl radical) + Nc1c[c]no1        101.3
C-H   [CH2]C(=O)c1cc(N)on1 + [H] (hydrogen atom)  95.7
C-C   [CH3] (methyl radical) + Nc1cc([C]=O)no1    88.8
N-H   CC(=O)c1cc([NH])on1 + [H] (hydrogen atom)   88.3